## Enthalpies of isomers of C14H18O (computed, isolated molecules, 298.15 K, ±0.011 eV)

isomer: relative enthalpy (eV)
CC(=O)C[C@@H]1CC[C@@H](c2ccccc2)C1: 0.002
CC(=O)C[C@@H]1CC[C@H](c2ccccc2)C1: 0.000